Enthalpies of homolysis (calculated, gas phase, 298.15 K, ±0.5 kcal/mol):

**O=C1CC(Cl)CCN1Cl**

bond,radicals formed,enthalpy of homolysis (kcal/mol)
Cl-N,O=C1CC(Cl)CC[N]1 + [Cl],63.4
C-Cl,O=C1C[CH]CCN1Cl + [Cl],84.5
C-H,O=C1CC(Cl)C[CH]N1Cl + [H],93.6
C-H,O=C1[CH]C(Cl)CCN1Cl + [H],94.7
C-H,O=C1C[C](Cl)CCN1Cl + [H],97.0
C-H,O=C1CC(Cl)[CH]CN1Cl + [H],99.8

**O=C1CC(Cl)CCN1O**

bond,radicals formed,enthalpy of homolysis (kcal/mol)
N-O,O=C1CC(Cl)CC[N]1 + [OH],72.1
O-H,[O]N1CCC(Cl)CC1=O + [H],84.2
C-Cl,O=C1C[CH]CCN1O + [Cl],84.4
C-H,O=C1CC(Cl)C[CH]N1O + [H],92.0
C-H,O=C1[CH]C(Cl)CCN1O + [H],94.2
C-H,O=C1C[C](Cl)CCN1O + [H],96.8
C-H,O=C1CC(Cl)[CH]CN1O + [H],99.7

**O=C1CC(Cl)CCN1c1ccccc1**

bond,radicals formed,enthalpy of homolysis (kcal/mol)
C-Cl,O=C1C[CH]CCN1c1ccccc1 + [Cl],83.5
C-H,O=C1CC(Cl)C[CH]N1c1ccccc1 + [H],91.1
C-H,O=C1[CH]C(Cl)CCN1c1ccccc1 + [H],93.3
C-H,O=C1C[C](Cl)CCN1c1ccccc1 + [H],96.5
C-H,O=C1CC(Cl)[CH]CN1c1ccccc1 + [H],99.2
C-N,O=C1CC(Cl)CC[N]1 + [c]1ccccc1,104.9
C-H,O=C1CC(Cl)CCN1c1[c]cccc1 + [H],112.0
C-H,O=C1CC(Cl)CCN1c1c[c]ccc1 + [H],112.7
C-H,O=C1CC(Cl)CCN1c1cc[c]cc1 + [H],113.2

**O=C1CC(F)CCN1Br**

bond,radicals formed,enthalpy of homolysis (kcal/mol)
Br-N,O=C1CC(F)CC[N]1 + [Br],53.9
C-H,O=C1CC(F)C[CH]N1Br + [H],93.7
C-H,O=C1[CH]C(F)CCN1Br + [H],96.7
C-H,O=C1C[C](F)CCN1Br + [H],99.6
C-H,O=C1CC(F)[CH]CN1Br + [H],101.8
C-F,O=C1C[CH]CCN1Br + [F],114.3

**O=C1CC(F)CCN1C(F)(F)F**

bond,radicals formed,enthalpy of homolysis (kcal/mol)
C-H,O=C1CC(F)C[CH]N1C(F)(F)F + [H],94.7
C-H,O=C1[CH]C(F)CCN1C(F)(F)F + [H],96.0
C-N,O=C1CC(F)CC[N]1 + F[C](F)F,98.9
C-H,O=C1C[C](F)CCN1C(F)(F)F + [H],99.6
C-H,O=C1CC(F)[CH]CN1C(F)(F)F + [H],101.6
C-F,O=C1C[CH]CCN1C(F)(F)F + [F],114.3
C-F,O=C1CC(F)CCN1[C](F)F + [F],124.4

**O=C1CC(O)CCN1**

bond,radicals formed,enthalpy of homolysis (kcal/mol)
C-H,O=C1CC(O)C[CH]N1 + [H],91.7
C-H,O=C1C[C](O)CCN1 + [H],94.8
C-O,O=C1C[CH]CCN1 + [OH],95.7
C-H,O=C1[CH]C(O)CCN1 + [H],95.8
C-H,O=C1CC(O)[CH]CN1 + [H],101.4
O-H,[O]C1CCNC(=O)C1 + [H],107.0
N-H,O=C1CC(O)CC[N]1 + [H],107.5

**O=C1CC(O)CCN1Br**

bond,radicals formed,enthalpy of homolysis (kcal/mol)
Br-N,O=C1CC(O)CC[N]1 + [Br],53.6
C-H,O=C1CC(O)C[CH]N1Br + [H],93.7
C-H,O=C1C[C](O)CCN1Br + [H],95.3
C-O,O=C1C[CH]CCN1Br + [OH],96.0
C-H,O=C1[CH]C(O)CCN1Br + [H],96.1
C-H,O=C1CC(O)[CH]CN1Br + [H],101.8
O-H,[O]C1CCN(Br)C(=O)C1 + [H],107.6

**O=C1CC(O)CCN1C(F)(F)F**

bond,radicals formed,enthalpy of homolysis (kcal/mol)
C-H,O=C1CC(O)C[CH]N1C(F)(F)F + [H],94.7
C-H,O=C1C[C](O)CCN1C(F)(F)F + [H],95.4
C-H,O=C1[CH]C(O)CCN1C(F)(F)F + [H],95.5
C-O,O=C1C[CH]CCN1C(F)(F)F + [OH],96.2
C-N,O=C1CC(O)CC[N]1 + F[C](F)F,98.8
C-H,O=C1CC(O)[CH]CN1C(F)(F)F + [H],101.6
O-H,[O]C1CCN(C(F)(F)F)C(=O)C1 + [H],107.8
C-F,O=C1CC(O)CCN1[C](F)F + [F],124.3